Computed bond strengths (gas phase, 298.15 K, machine-learned potential, ±0.018 eV)

**N=C=NCCF**

| bond | radicals formed | bond dissociation enthalpy (eV) |
| --- | --- | --- |
| C-N | [N]=C=N + [CH2]CF | 3.267 |
| C-C | [CH2]N=C=N + [CH2]F | 3.687 |
| C-F | [CH2]CN=C=N + fluorine atom ([F]) | 4.931 |
| N-H | [N]=C=NCCF + hydrogen atom ([H]) | 3.914 |
| C-H | N=C=N[CH]CF + hydrogen atom ([H]) | 4.024 |
| C-H | N=C=NC[CH]F + hydrogen atom ([H]) | 4.366 |

**N=C=NCCN**

| bond | radicals formed | bond dissociation enthalpy (eV) |
| --- | --- | --- |
| C-N | [N]=C=N + [CH2]CN | 3.298 |
| C-C | [CH2]N=C=N + [CH2]N | 3.322 |
| C-N | [CH2]CN=C=N + amino radical ([NH2]) | 3.798 |
| N-H | [N]=C=NCCN + hydrogen atom ([H]) | 3.844 |
| C-H | N=C=N[CH]CN + hydrogen atom ([H]) | 4.024 |
| C-H | N=C=NC[CH]N + hydrogen atom ([H]) | 4.002 |
| N-H | [NH]CCN=C=N + hydrogen atom ([H]) | 4.339 |

**N=C=NCCl**

| bond | radicals formed | bond dissociation enthalpy (eV) |
| --- | --- | --- |
| C-N | [N]=C=N + [CH2]Cl | 3.147 |
| C-Cl | [CH2]N=C=N + chlorine atom ([Cl]) | 3.332 |
| N-H | [N]=C=NCCl + hydrogen atom ([H]) | 3.933 |
| C-H | N=C=N[CH]Cl + hydrogen atom ([H]) | 3.921 |